# Isomers (computed, isolated molecules, 298.15 K)

## C11H11NO (±0.6 kcal/mol)

| isomer | relative enthalpy (kcal/mol) |
| --- | --- |
| Cc1ccc([C@@H](O)/C=C/C#N)cc1 | 0.0 |
| N#C/C=C/[C@@H](O)Cc1ccccc1 | 0.2 |
| Cc1ccc(CO/C=C/C#N)cc1 | 6.2 |
| N#C[C@@H](O)/C=C/Cc1ccccc1 | 6.6 |
| Cc1ccc(/C=C/OCC#N)cc1 | 11.3 |
| CC#C/C=C\[C@@H](O)c1ccncc1 | 36.1 |
| CC#C[C@@H](O)/C=C/c1ccncc1 | 38.8 |
| C#C/C=C/OCc1ccc(N)cc1 | 40.6 |

## C12H15ClF2N4O3 (±0.3 kcal/mol)

| isomer | relative enthalpy (kcal/mol) |
| --- | --- |
| NC(=O)c1nc(O)nc([C@@H](O)[C@H]2CNCC[C@@H]2C(F)F)c1Cl | 0.0 |
| NC(=O)c1nc(O)nc([C@@H](O)[C@H]2CNCC[C@H]2C(F)F)c1Cl | 0.3 |
| NC(=O)c1nc(O)nc([C@@H](O)[C@@H]2CNCC[C@H]2C(F)F)c1Cl | 0.6 |
| NC(=O)c1nc(O)nc([C@@H](O)[C@@H]2CNCC[C@@H]2C(F)F)c1Cl | 2.1 |

## C15H23NO2S (±0.3 kcal/mol)

| isomer | relative enthalpy (kcal/mol) |
| --- | --- |
| C#CN1CCCC[C@@H]1C(=O)C[C@H]1SCC[C@H]1CCO | 0.0 |
| C#CN1CCCC[C@@H]1C(=O)C[C@@H]1SCC[C@@H]1CCO | 0.1 |
| C#CN1CCCC[C@@H]1C(=O)C[C@@H]1SCC[C@H]1CCO | 0.3 |
| C#CN1CCCC[C@@H]1C(=O)C[C@H]1SCC[C@@H]1CCO | 0.4 |

## C8H9F3N6 (±0.7 kcal/mol)

| isomer | relative enthalpy (kcal/mol) |
| --- | --- |
| N[C@@H](NNC(F)(F)F)c1ccc2nn[nH]c2c1 | 0.0 |
| CC#CN(C)c1nnc(C(F)(F)F)nc1NN | 50.6 |